Calculated acidities (isolated molecules, 298.15 K, ±0.5 kcal/mol)

ON=Cc1ncc2scnc2c1Cl

ion formed	atom	deprotonation enthalpy (kcal/mol)
[O-]N=Cc1ncc2scnc2c1Cl	O	347.7

ON=Cc1ncc[nH]1

ion formed	atom	deprotonation enthalpy (kcal/mol)
ON=Cc1ncc[n-]1	N	333.7
[O-]N=Cc1ncc[nH]1	O	342.6

ON=Cc1ncccn1

ion formed	atom	deprotonation enthalpy (kcal/mol)
[O-]N=Cc1ncccn1	O	349.9

ON=Cc1ncno1

ion formed	atom	deprotonation enthalpy (kcal/mol)
[O-]N=Cc1ncno1	O	338.4

ON=Cc1ncns1

ion formed	atom	deprotonation enthalpy (kcal/mol)
[O-]N=Cc1ncns1	O	331.8

ON=Cc1ncon1

ion formed	atom	deprotonation enthalpy (kcal/mol)
[O-]N=Cc1ncon1	O	346.6